Electron affinities of radicals (calculated, isolated molecules, 298.15 K, ±0.6 kcal/mol)

radical: anion, electron affinity (kcal/mol)
NCCNC(=O)[C](N)Cc1ccccc1: NCCNC(=O)[C-](N)Cc1ccccc1, 28.2
COC(=O)COC(=O)[C](N)OC(C)=O: COC(=O)COC(=O)[C-](N)OC(C)=O, 35.8
CC(=O)[CH]Oc1cccc(C(C)C)c1: CC(=O)[CH-]Oc1cccc(C(C)C)c1, 39.7
CC[CH]C(=O)NCF: CC[CH-]C(=O)NCF, 40.0
C=C(C)C=CN(C)[CH]C(C)=O: C=C(C)C=CN(C)[CH-]C(C)=O, 40.6
[NH]C(Cc1ccccc1)C(=O)NCCN: [NH-]C(Cc1ccccc1)C(=O)NCCN, 41.7
COC(=O)[CH]OC(=O)C(N)OC(C)=O: COC(=O)[CH-]OC(=O)C(N)OC(C)=O, 46.5
[CH2]C(=O)CN(C)C=CC(=C)C: C=C(C)C=CN(C)CC([CH2-])=O, 50.5
[CH2]C(=O)OC(N)C(=O)OCC(=O)OC: [CH2-]C(=O)OC(N)C(=O)OCC(=O)OC, 50.7
[CH2]C(=O)COc1cccc(C(C)C)c1: [CH2-]C(=O)COc1cccc(C(C)C)c1, 51.0
C#C[CH]C(=O)CC#C: C#C[CH-]C(=O)CC#C, 53.2
[CH2]S(=O)(=O)CCOC(=O)c1nc(OC(F)(F)F)nn1C(=O)OC: [CH2-]S(=O)(=O)CCOC(=O)c1nc(OC(F)(F)F)nn1C(=O)OC, 67.3
NCC[N]C(=O)C(N)Cc1ccccc1: NCC[N-]C(=O)C(N)Cc1ccccc1, 69.9
CCCC(=O)[N]CF: CCCC(=O)[N-]CF, 71.0
[O]B(O)CCl: [O-]B(O)CCl, 77.2
[C]#CCC(=O)CC#C: [C-]#CCC(=O)CC#C, 78.6